Geometry and vibrations (computed, gas phase, Å, at the energy minimum)

CC(=O)NC[P@@H]CCl, C4H9ClNOP

Frequencies (harmonic, cm-1): 33, 39, 50, 83, 129, 168, 251, 300, 363, 453, 506, 590, 615, 642, 665, 705, 762, 777, 891, 934, 980, 1022, 1059, 1124, 1177, 1244, 1271, 1291, 1338, 1407, 1442, 1448, 1480, 1495, 1547, 1744, 2437, 3057, 3062, 3084, 3130, 3140, 3148, 3151, 3644
Zero-point energy: 3.588 eV
Entropy at 298.15 K (vibrations below 60 cm^-1 counted as 60): 428.8 J/(mol K)
Rotational constants (GHz): 2.002, 0.885, 0.677

17
CC(=O)NC[P@@H]CCl C4H9ClNOP
C -0.40 0.39 2.69
C 0.38 0.77 1.46
O 0.80 1.90 1.27
N 0.61 -0.24 0.58
C 1.24 0.04 -0.69
P 0.15 0.69 -2.05
C -0.77 -0.82 -2.55
Cl -1.54 -1.82 -1.27
H -0.82 -0.61 2.64
H 0.27 0.45 3.55
H -1.19 1.12 2.84
H 0.04 -1.07 0.64
H 2.00 0.80 -0.51
H 1.74 -0.86 -1.06
H -0.84 1.26 -1.24
H -1.57 -0.53 -3.23
H -0.09 -1.48 -3.09

O=[N+]([O-])c1ccc([C@@H]2C[C@@H]2C2CCC2)cc1, C13H15NO2

Frequencies (harmonic, cm-1): 22, 37, 56, 62, 107, 123, 153, 193, 250, 282, 307, 363, 390, 420, 464, 471, 531, 550, 611, 639, 640, 710, 752, 760, 778, 791, 844, 852, 867, 876, 901, 918, 930, 940, 960, 987, 994, 998, 1014, 1035, 1061, 1071, 1082, 1117, 1128, 1133, 1135, 1192, 1197, 1202, 1213, 1241, 1256, 1260, 1263, 1276, 1288, 1320, 1326, 1342, 1385, 1401, 1438, 1449, 1482, 1491, 1500, 1519, 1538, 1581, 1649, 1651, 3046, 3050, 3057, 3069, 3112, 3116, 3133, 3140, 3143, 3155, 3186, 3199, 3232, 3233, 3233
Zero-point energy: 6.997 eV
Entropy at 298.15 K (vibrations below 60 cm^-1 counted as 60): 499.0 J/(mol K)
Rotational constants (GHz): 0.999, 0.275, 0.246

31
O=[N+]([O-])c1ccc([C@@H]2C[C@@H]2C2CCC2)cc1 C13H15NO2
O 0.12 -5.16 1.42
N -0.47 -4.58 0.52
O -1.45 -5.02 -0.06
C 0.04 -3.27 0.10
C -0.60 -2.60 -0.94
C -0.11 -1.37 -1.32
C 1.00 -0.80 -0.69
C 1.49 0.53 -1.14
C 2.20 1.48 -0.21
C 0.80 1.80 -0.68
C -0.34 1.73 0.29
C -1.78 1.67 -0.26
C -2.22 2.56 0.92
C -0.74 3.01 1.06
C 1.62 -1.50 0.34
C 1.15 -2.74 0.75
H -1.45 -3.05 -1.41
H -0.59 -0.82 -2.12
H 1.83 0.55 -2.17
H 2.30 1.18 0.82
H 3.02 2.05 -0.60
H 0.71 2.58 -1.43
H -0.18 0.91 1.00
H -1.85 2.20 -1.21
H -2.25 0.69 -0.36
H -2.97 3.33 0.73
H -2.52 1.96 1.78
H -0.33 3.16 2.05
H -0.55 3.89 0.45
H 2.49 -1.08 0.83
H 1.62 -3.30 1.54

O=[N+]([O-])c1ccc([C@@H]2C[C@H]2C2CCC2)cc1, C13H15NO2

Frequencies (harmonic, cm-1): 28, 42, 62, 65, 88, 127, 152, 191, 235, 282, 301, 362, 397, 419, 440, 460, 525, 532, 622, 637, 648, 705, 756, 771, 777, 788, 846, 862, 868, 883, 907, 917, 937, 950, 962, 965, 984, 994, 1009, 1033, 1056, 1070, 1102, 1110, 1117, 1131, 1136, 1203, 1204, 1209, 1221, 1242, 1253, 1257, 1259, 1275, 1286, 1314, 1329, 1346, 1386, 1390, 1442, 1462, 1482, 1491, 1506, 1519, 1541, 1580, 1650, 1652, 3037, 3054, 3058, 3070, 3115, 3118, 3133, 3136, 3139, 3160, 3187, 3188, 3230, 3233, 3234
Zero-point energy: 6.995 eV
Entropy at 298.15 K (vibrations below 60 cm^-1 counted as 60): 501.5 J/(mol K)
Rotational constants (GHz): 1.554, 0.193, 0.191

31
O=[N+]([O-])c1ccc([C@@H]2C[C@H]2C2CCC2)cc1 C13H15NO2
O 1.65 -1.68 -5.61
N 1.56 -2.31 -4.57
O 1.60 -3.53 -4.49
C 1.38 -1.56 -3.33
C 1.28 -2.25 -2.13
C 1.11 -1.53 -0.96
C 1.05 -0.13 -0.97
C 0.85 0.66 0.27
C 1.40 0.16 1.59
C -0.08 0.17 1.35
C -0.96 1.14 2.07
C -2.35 1.46 1.49
C -2.89 1.52 2.93
C -1.66 0.70 3.37
C 1.16 0.53 -2.20
C 1.33 -0.17 -3.38
H 1.33 -3.33 -2.13
H 1.03 -2.07 -0.02
H 0.87 1.73 0.12
H 1.80 0.91 2.26
H 1.93 -0.78 1.58
H -0.54 -0.80 1.15
H -0.41 2.07 2.24
H -2.75 0.60 0.95
H -2.46 2.35 0.86
H -2.85 2.53 3.33
H -3.87 1.10 3.13
H -1.87 -0.37 3.34
H -1.18 0.94 4.32
H 1.11 1.61 -2.22
H 1.42 0.33 -4.33